# Conformers of C1CC[C@H]2[C@H](C1)C[C@H]1OCC[C@H]21 (computed, isolated molecules, atoms numbered as in the SMILES, hydrogens last, machine-learned potential, ±0.004 eV)

| conformer | shape | ΔE (eV) |
| --- | --- | --- |
| 1 | C12 on C4 equatorial; C7 on C5 equatorial | 0.000 |
| 2 | differs in other angles | 0.206 |